**Calculated conformers of O=C(CBr)Nc1cccc(CO)c1 (gas phase, atoms numbered as in the SMILES, hydrogens last, ±0.4 kJ/mol)**

conformer	shape	ΔE (kJ/mol)
1	O1-C2-C3-Br4 -180°; O1-C2-N5-C6 0°; C2-N5-C6-C7 3°; C9-C10-C11-O12 -140°; C10-C11-O12-H22 58°	0.0
2	O1-C2-C3-Br4 -178°; O1-C2-N5-C6 -1°; C2-N5-C6-C7 -180°; C9-C10-C11-O12 -37°; C10-C11-O12-H22 -59°	0.2
3	O1-C2-C3-Br4 178°; O1-C2-N5-C6 1°; C2-N5-C6-C7 178°; C9-C10-C11-O12 -43°; C10-C11-O12-H22 -58°	0.3
4	O1-C2-C3-Br4 177°; O1-C2-N5-C6 0°; C2-N5-C6-C7 1°; C9-C10-C11-O12 179°; C10-C11-O12-H22 178°	2.3
5	O1-C2-C3-Br4 -179°; O1-C2-N5-C6 0°; C2-N5-C6-C7 -179°; C9-C10-C11-O12 4°; C10-C11-O12-H22 -178°	3.0